# Conformers (calculated, gas phase, atoms numbered as in the SMILES, hydrogens last, ±0.4 kJ/mol)

## NCO/C=C/CO

conformer: shape | ΔE (kJ/mol)
1: H8-N1-C2-O3 61°; N1-C2-O3-C4 -180°; C2-O3-C4-C5 1°; C4-C5-C6-O7 117°; C5-C6-O7-H16 -52° | 0.0
2: H8-N1-C2-O3 60°; N1-C2-O3-C4 76°; C2-O3-C4-C5 1°; C4-C5-C6-O7 -115°; C5-C6-O7-H16 52° | 1.7
3: H8-N1-C2-O3 60°; N1-C2-O3-C4 180°; C2-O3-C4-C5 2°; C4-C5-C6-O7 116°; C5-C6-O7-H16 169° | 5.4
4: H8-N1-C2-O3 60°; N1-C2-O3-C4 180°; C2-O3-C4-C5 1°; C4-C5-C6-O7 107°; C5-C6-O7-H16 58° | 6.2
5: H8-N1-C2-O3 57°; N1-C2-O3-C4 76°; C2-O3-C4-C5 -156°; C4-C5-C6-O7 114°; C5-C6-O7-H16 -49° | 6.5

16
NCO/C=C/CO conformer 1, 0.0 kJ/mol
N 0.6833 0.7268 -3.0743
C 0.5299 0.6059 -1.6699
O -0.5226 -0.3157 -1.3431
C -0.7576 -0.4998 -0.0264
C -0.1472 0.0836 1.0118
C -0.5396 -0.2491 2.4126
O 0.5258 -0.8443 3.1475
H -0.1591 1.0804 -3.5039
H 0.9041 -0.1636 -3.4958
H 0.2833 1.5773 -1.2394
H 1.4561 0.2395 -1.2253
H -1.5580 -1.2127 0.1255
H 0.6569 0.7938 0.8817
H -1.4198 -0.8994 2.4083
H -0.7951 0.6509 2.9693
H 0.8598 -1.5736 2.6215

16
NCO/C=C/CO conformer 2, 1.7 kJ/mol
N 1.2539 -1.8540 -1.2577
C 0.4675 -0.8328 -1.8655
O -0.8685 -0.6954 -1.3543
C -0.9957 -0.0909 -0.1536
C -0.0445 0.4255 0.6340
C -0.4058 1.0983 1.9169
O -0.0943 2.4880 1.9062
H 0.8236 -2.7599 -1.3729
H 1.3902 -1.6907 -0.2713
H 0.9732 0.1278 -1.7739
H 0.3239 -1.0662 -2.9151
H -2.0347 -0.0612 0.1496
H 1.0025 0.4205 0.3612
H 0.1656 0.6904 2.7488
H -1.4668 0.9390 2.1318
H -0.4900 2.8616 1.1159

16
NCO/C=C/CO conformer 3, 5.4 kJ/mol
N 1.2222 0.2078 -3.0631
C 0.6586 -0.1123 -1.8008
O 0.8177 0.9743 -0.8766
C 0.3068 0.7793 0.3586
C -0.3038 -0.3096 0.8359
C -0.8006 -0.3458 2.2379
O -2.2221 -0.4708 2.2121
H 2.2101 0.3991 -2.9808
H 0.7763 1.0204 -3.4634
H -0.4071 -0.3170 -1.9108
H 1.1532 -0.9922 -1.3874
H 0.4542 1.6542 0.9782
H -0.4769 -1.1866 0.2294
H -0.5020 0.5688 2.7587
H -0.3660 -1.1957 2.7717
H -2.5205 -0.6738 3.1002

16
NCO/C=C/CO conformer 4, 6.2 kJ/mol
N 0.9573 2.8462 -1.2323
C 0.7122 1.5112 -0.8199
O -0.1950 1.4745 0.2915
C -0.5044 0.2486 0.7643
C -0.0626 -0.9402 0.3398
C -0.5308 -2.1999 0.9925
O -1.4366 -2.9541 0.1888
H 1.3625 3.3886 -0.4834
H 0.1027 3.2988 -1.5225
H 0.2728 0.9451 -1.6422
H 1.6477 1.0394 -0.5163
H -1.1992 0.3197 1.5909
H 0.6313 -1.0272 -0.4856
H -1.0804 -1.9652 1.9021
H 0.3224 -2.8244 1.2713
H -0.9998 -3.1610 -0.6390

## CS(=O)(=O)CC(=O)COC(F)(F)F

1: C1-S2-C5-C6 72°; S2-C5-C6-O7 -82°; C5-C6-C8-O9 36°; C6-C8-O9-C10 81°; C8-O9-C10-F11 63° | 0.0
2: C1-S2-C5-C6 -72°; S2-C5-C6-O7 85°; C5-C6-C8-O9 -33°; C6-C8-O9-C10 175°; C8-O9-C10-F11 179° | 1.7
3: C1-S2-C5-C6 -63°; S2-C5-C6-O7 91°; C5-C6-C8-O9 178°; C6-C8-O9-C10 -95°; C8-O9-C10-F11 52° | 3.7
4: C1-S2-C5-C6 69°; S2-C5-C6-O7 -85°; C5-C6-C8-O9 -178°; C6-C8-O9-C10 -95°; C8-O9-C10-F11 52° | 4.0
5: C1-S2-C5-C6 114°; S2-C5-C6-O7 114°; C5-C6-C8-O9 -19°; C6-C8-O9-C10 -93°; C8-O9-C10-F11 -66° | 9.4

## CC(C)[C@@H]1COCO[C@@H]1C(=O)c1ccsc1

1: C1-C2-C4-C5 -73°; O8-C9-C10-O11 167°; C9-C10-C12-C13 -177°; C2 on C4 axial; C10 on C9 equatorial | 0.0
2: C1-C2-C4-C5 171°; O8-C9-C10-O11 -115°; C9-C10-C12-C13 -3°; C2 on C4 equatorial; C10 on C9 axial | 0.5
3: C1-C2-C4-C5 159°; O8-C9-C10-O11 -173°; C9-C10-C12-C13 178°; C2 on C4 axial; C10 on C9 equatorial | 2.3
4: C1-C2-C4-C5 51°; O8-C9-C10-O11 167°; C9-C10-C12-C13 -3°; C2 on C4 axial; C10 on C9 equatorial | 4.9
5: C1-C2-C4-C5 -65°; O8-C9-C10-O11 -17°; C9-C10-C12-C13 170°; C2 on C4 axial; C10 on C9 equatorial | 7.5

## C1C[C@@H]2CC[C@@H]3CSCO[C@@]23CS1

1: C4 on C3 axial; O10 on C11 axial; C6 on C11 equatorial; C5 on C6 equatorial; C12 on C11 axial; C3 on C11 equatorial | 0.0
2: differs in other angles | 7.0
3: differs in other angles | 11.4

## C1C[C@@H]2CC[C@H]3CSCO[C@@]23CS1

1: C4 on C3 equatorial; O10 on C11 equatorial; C6 on C11 axial; C5 on C6 axial; C12 on C11 axial; C3 on C11 equatorial | 0.0
2: differs in other angles | 13.5
3: differs in other angles | 15.4
4: differs in other angles | 18.2
5: differs in other angles | 27.3

## C=CCC(=O)SCCF

1: C1-C2-C3-C4 121°; C2-C3-C4-O5 60°; C3-C4-S6-C7 179°; C4-S6-C7-C8 -82°; S6-C7-C8-F9 -177° | 0.0
2: C1-C2-C3-C4 124°; C2-C3-C4-O5 55°; C3-C4-S6-C7 -180°; C4-S6-C7-C8 81°; S6-C7-C8-F9 65° | 0.6
3: C1-C2-C3-C4 124°; C2-C3-C4-O5 -21°; C3-C4-S6-C7 176°; C4-S6-C7-C8 -82°; S6-C7-C8-F9 -177° | 3.4
4: C1-C2-C3-C4 -10°; C2-C3-C4-O5 78°; C3-C4-S6-C7 177°; C4-S6-C7-C8 -81°; S6-C7-C8-F9 -178° | 4.5

18
C=CCC(=O)SCCF conformer 1, 0.0 kJ/mol
C 0.2597 -0.5900 -3.2480
C 0.1331 -1.2821 -2.1184
C 1.1185 -1.2131 -0.9898
C 0.4285 -0.7430 0.2746
O -0.4896 -1.3323 0.7875
S 1.0989 0.7688 0.9164
C 0.0141 0.9923 2.3363
C -1.2897 1.6305 1.9155
F -2.0670 1.8442 3.0443
H 1.1033 0.0662 -3.4151
H -0.4751 -0.6674 -4.0353
H -0.7211 -1.9287 -1.9630
H 1.5148 -2.2068 -0.7708
H 1.9491 -0.5540 -1.2406
H -0.1636 0.0177 2.7851
H 0.5466 1.6288 3.0394
H -1.1204 2.5940 1.4375
H -1.8402 0.9748 1.2443

18
C=CCC(=O)SCCF conformer 2, 0.6 kJ/mol
C -0.0801 -2.9089 2.2263
C -0.4472 -1.6419 2.0502
C 0.4798 -0.5752 1.5506
C -0.0941 0.0995 0.3213
O -1.1937 0.5990 0.2952
S 1.0026 0.0860 -1.0656
C -0.0373 0.9631 -2.2484
C 0.0074 2.4608 -2.0784
F 1.2819 2.9268 -2.3598
H 0.9292 -3.2373 2.0158
H -0.7792 -3.6480 2.5884
H -1.4631 -1.3302 2.2571
H 1.4664 -0.9854 1.3372
H 0.5910 0.2115 2.3011
H 0.3191 0.6829 -3.2377
H -1.0581 0.6085 -2.1158
H -0.6802 2.9386 -2.7767
H -0.2443 2.7503 -1.0607

18
C=CCC(=O)SCCF conformer 3, 3.4 kJ/mol
C 1.2828 -2.4924 -2.3773
C 1.6138 -1.5245 -1.5271
C 0.8932 -0.2175 -1.4375
C 0.3786 0.0641 -0.0396
O 0.2028 -0.7789 0.8015
S 0.0423 1.7925 0.2356
C -0.6275 1.6921 1.9041
C -2.0848 1.2940 1.8723
F -2.5756 1.2873 3.1697
H 1.8402 -3.4163 -2.4177
H 0.4448 -2.3855 -3.0533
H 2.4491 -1.6624 -0.8518
H 0.0303 -0.2079 -2.1068
H 1.5358 0.6136 -1.7382
H -0.5073 2.6780 2.3480
H -0.0427 0.9648 2.4622
H -2.6731 2.0055 1.2948
H -2.2027 0.2934 1.4613

18
C=CCC(=O)SCCF conformer 4, 4.5 kJ/mol
C -0.2630 1.8852 -1.7048
C -0.2578 2.5213 -0.5362
C 0.2668 1.9757 0.7665
C 0.5796 0.5015 0.6950
O 1.5726 0.0487 0.1822
S -0.6858 -0.5127 1.4217
C -0.0029 -2.1381 1.0558
C -0.3172 -2.5399 -0.3668
F 0.1794 -3.8148 -0.5935
H 0.1383 0.8876 -1.8178
H -0.6615 2.3633 -2.5869
H -0.6550 3.5273 -0.4777
H -0.4637 2.1587 1.5567
H 1.1882 2.4934 1.0405
H 1.0720 -2.1011 1.2173
H -0.4563 -2.8319 1.7609
H -1.3922 -2.5622 -0.5402
H 0.1586 -1.8619 -1.0728